## Acidities (computed, gas phase, 298.15 K, machine-learned potential, ±2 kJ/mol)

### C=CCC(=O)NCC#N

{"ion_formed": "C=CCC(=O)[N-]CC#N", "atom": "N", "deprotonation_enthalpy_kj_per_mol": 1431}
{"ion_formed": "C=C[CH-]C(=O)NCC#N", "atom": "C", "deprotonation_enthalpy_kj_per_mol": 1473}
{"ion_formed": "C=CCC(=O)N[CH-]C#N", "atom": "C", "deprotonation_enthalpy_kj_per_mol": 1500}

### CC(=O)Nc1ccc2cccc(Br)c2c1

{"ion_formed": "CC(=O)[N-]c1ccc2cccc(Br)c2c1", "atom": "N", "deprotonation_enthalpy_kj_per_mol": 1434}
{"ion_formed": "[CH2-]C(=O)Nc1ccc2cccc(Br)c2c1", "atom": "C", "deprotonation_enthalpy_kj_per_mol": 1511}